# Enthalpies of isomers (calculated, isolated molecules, 298.15 K)

## C7H15NS (±0.19 kcal/mol)

isomer	enthalpy above the lowest of these (kcal/mol)
CSC/N=C/CC(C)C	0.0
CSC/N=C\CC(C)C	3.1

## C6H11NO2 (±0.19 kcal/mol)

isomer	enthalpy above the lowest of these (kcal/mol)
C/C(=C\N(C)C)C(=O)O	0.0
C/C(=C/N(C)C)C(=O)O	1.2

## C8H15N (±0.19 kcal/mol)

isomer	enthalpy above the lowest of these (kcal/mol)
C=C[C@H]1CCC[C@@H](N)C1	0.0
C=C[C@H]1CCC[C@H](N)C1	1.9

## C14H12N2O3 (±0.8 kcal/mol)

isomer	enthalpy above the lowest of these (kcal/mol)
COC(=O)c1ccc(NC(=O)c2ccccn2)cc1	0.0
Nc1cccc(NC(=O)C(=O)c2ccc(O)cc2)c1	6.5
COC(=O)c1ccccc1C(=O)Nc1cccnc1	10.2
O=Cc1ccccc1NC(=O)C/C=C\c1cocn1	30.1
C#CCc1nc2c(O)ccc(CO)c2cc1C(N)=O	39.2
C(/CCOc1ccno1)=N\c1cccc2occc12	81.4